**Enthalpies of isomers of C9H13ClO2, computed (isolated molecules, 298.15 K, from a machine-learned potential, ±0.2 kcal/mol)**

| isomer | relative enthalpy (kcal/mol) |
| --- | --- |
| C=C[C@H](Cl)OC/C=C\CC(C)=O | 1.3 |
| C=C[C@H](Cl)OC/C=C/CC(C)=O | 0.0 |